# Computed isomers (isolated molecules, 298.15 K)

## C6H8ClNO2 (±0.8 kJ/mol)

{"isomer": "CC(=O)O/C=C\\C=N/CCl", "relative_enthalpy_kj_per_mol": 14}
{"isomer": "CC(=O)O/C=C/C=N\\CCl", "relative_enthalpy_kj_per_mol": 11}
{"isomer": "CC(=O)O/C=C\\C=N\\CCl", "relative_enthalpy_kj_per_mol": 2}
{"isomer": "CC(=O)O/C=C/C=N/CCl", "relative_enthalpy_kj_per_mol": 0}

## C6H10N2O (±0.8 kJ/mol)

{"isomer": "CC(=O)N/C=C/C=C\\N", "relative_enthalpy_kj_per_mol": 10}
{"isomer": "CC(=O)N/C=C/C=C/N", "relative_enthalpy_kj_per_mol": 9}
{"isomer": "CC(=O)N/C=C\\C=C\\N", "relative_enthalpy_kj_per_mol": 9}
{"isomer": "CC(=O)N/C=C\\C=C/N", "relative_enthalpy_kj_per_mol": 0}

## C8H12O3 (±2 kJ/mol)

{"isomer": "CO[C@@H]1C[C@@H]2OC[C@@]21C(C)=O", "relative_enthalpy_kj_per_mol": 274}
{"isomer": "C=CO[C@@H](/C=C/C(C)=O)CO", "relative_enthalpy_kj_per_mol": 197}
{"isomer": "C=CO[C@@H](O)/C=C\\CC(C)=O", "relative_enthalpy_kj_per_mol": 180}
{"isomer": "C=C[C@@H]1C[C@@H](C(=O)OC)CO1", "relative_enthalpy_kj_per_mol": 117}
{"isomer": "O=C(O)[C@@H]1CO[C@H](C2CC2)C1", "relative_enthalpy_kj_per_mol": 96}
{"isomer": "CC[C@@H]1C[C@H](C(C)=O)OC1=O", "relative_enthalpy_kj_per_mol": 0}

## C15H24FN5O3 (±1.4 kJ/mol)

{"isomer": "CCO[C@@H](Cc1cnn(/C=N/O)n1)[C@]1(F)CC[C@H]2CCC[C@@]21NO", "relative_enthalpy_kj_per_mol": 60}
{"isomer": "CCO[C@@H](Cc1cnn(/C=N/O)n1)[C@]1(F)CC[C@@H]2CCC[C@@]21NO", "relative_enthalpy_kj_per_mol": 9}
{"isomer": "CCO[C@@H](Cc1cnn(/C=N/O)n1)[C@]1(F)CC[C@H]2CCC[C@]21NO", "relative_enthalpy_kj_per_mol": 2}
{"isomer": "CCO[C@@H](Cc1cnn(/C=N\\O)n1)[C@@]1(F)CC[C@@H]2CCC[C@@]21NO", "relative_enthalpy_kj_per_mol": 0}

## C10H15NO2 (±1 kJ/mol)

{"isomer": "CCO/C=C\\c1occc1CCN", "relative_enthalpy_kj_per_mol": 13}
{"isomer": "CCO/C=C/c1occc1CCN", "relative_enthalpy_kj_per_mol": 0}

## C6H11N (±0.7 kJ/mol)

{"isomer": "CC/C=C\\C=C/N", "relative_enthalpy_kj_per_mol": 5}
{"isomer": "CC/C=C\\C=C\\N", "relative_enthalpy_kj_per_mol": 4}
{"isomer": "CC/C=C/C=C\\N", "relative_enthalpy_kj_per_mol": 1}
{"isomer": "CC/C=C/C=C/N", "relative_enthalpy_kj_per_mol": 0}

## C11H13N (±2 kJ/mol)

{"isomer": "C#CC/C=C/N[C@@H](C#CC)C=C", "relative_enthalpy_kj_per_mol": 467}
{"isomer": "C=CC/N=C/Cc1ccccc1", "relative_enthalpy_kj_per_mol": 122}
{"isomer": "C=C(/C=C/CN)c1ccccc1", "relative_enthalpy_kj_per_mol": 108}
{"isomer": "C/C=C/C=N/Cc1ccccc1", "relative_enthalpy_kj_per_mol": 98}
{"isomer": "C=C(/C=C/C)c1ccc(N)cc1", "relative_enthalpy_kj_per_mol": 78}
{"isomer": "CC(C)Cc1cccc(C#N)c1", "relative_enthalpy_kj_per_mol": 0}

## C5H7BrO2 (±0.8 kJ/mol)

{"isomer": "O=C(O)C/C=C\\CBr", "relative_enthalpy_kj_per_mol": 6}
{"isomer": "O=C(O)C/C=C/CBr", "relative_enthalpy_kj_per_mol": 0}